**Effects of one substituent, calculated (isolated molecules, 298.15 K, machine-learned potential, ±0.5 kcal/mol)**

**Bond dissociation enthalpy**

substituent	molecule	product	bond dissociation enthalpy (kcal/mol)
isopropyl	CC(=O)CS(=O)(=O)NCC(C)C	CC(=O)C[S](=O)=O + CC(C)C[NH]	77.6
cyclopropyl	CC(=O)CS(=O)(=O)NCC1CC1	CC(=O)C[S](=O)=O + [NH]CC1CC1	78.4
acetyl	CC(=O)CNS(=O)(=O)CC(C)=O	CC(=O)C[NH] + CC(=O)C[S](=O)=O	78.0
amino	CC(=O)CS(=O)(=O)NCN	CC(=O)C[S](=O)=O + [NH]CN	77.4
phenyl	CC(=O)CS(=O)(=O)NCc1ccccc1	CC(=O)C[S](=O)=O + [NH]Cc1ccccc1	78.7
carboxy	CC(=O)CS(=O)(=O)NCC(=O)O	CC(=O)C[S](=O)=O + [NH]CC(=O)O	76.4
formyl	CC(=O)CS(=O)(=O)NCC=O	CC(=O)C[S](=O)=O + [NH]CC=O	76.7
aminomethyl	CC(=O)CS(=O)(=O)NCCN	CC(=O)C[S](=O)=O + [NH]CCN	78.9
methylthio	CSCNS(=O)(=O)CC(C)=O	CSC[NH] + CC(=O)C[S](=O)=O	76.8
tert-butyl	CC(=O)CS(=O)(=O)NCC(C)(C)C	CC(=O)C[S](=O)=O + CC(C)(C)C[NH]	77.7
benzyl	CC(=O)CS(=O)(=O)NCCc1ccccc1	CC(=O)C[S](=O)=O + [NH]CCc1ccccc1	78.5
ethyl	CCCNS(=O)(=O)CC(C)=O	CCC[NH] + CC(=O)C[S](=O)=O	77.6

substituent	molecule	product	bond dissociation enthalpy (kcal/mol)
ethynyl	C#Cc1cccc(OC(C)=O)c1	C#Cc1[c]c(OC(C)=O)ccc1 + [H]	116.1
ethyl	CCc1cccc(OC(C)=O)c1	CCc1[c]c(OC(C)=O)ccc1 + [H]	113.4
dimethylamino	CC(=O)Oc1cccc(N(C)C)c1	CC(=O)Oc1[c]c(N(C)C)ccc1 + [H]	111.3
bromo	CC(=O)Oc1cccc(Br)c1	CC(=O)Oc1[c]c(Br)ccc1 + [H]	116.0
acetamido	CC(=O)Nc1cccc(OC(C)=O)c1	CC(=O)Nc1[c]c(OC(C)=O)ccc1 + [H]	113.2
trifluoromethyl	CC(=O)Oc1cccc(C(F)(F)F)c1	CC(=O)Oc1[c]c(C(F)(F)F)ccc1 + [H]	114.8
H	CC(=O)Oc1ccccc1	CC(=O)Oc1[c]cccc1 + [H]	113.9
isopropyl	CC(=O)Oc1cccc(C(C)C)c1	CC(=O)Oc1[c]c(C(C)C)ccc1 + [H]	112.8
tert-butyl	CC(=O)Oc1cccc(C(C)(C)C)c1	CC(=O)Oc1[c]c(C(C)(C)C)ccc1 + [H]	112.0
acetyl	CC(=O)Oc1cccc(C(C)=O)c1	CC(=O)Oc1[c]c(C(C)=O)ccc1 + [H]	112.3
chloromethyl	CC(=O)Oc1cccc(CCl)c1	CC(=O)Oc1[c]c(CCl)ccc1 + [H]	114.0
4-methoxyphenyl	COc1ccc(-c2cccc(OC(C)=O)c2)cc1	COc1ccc(-c2[c]c(OC(C)=O)ccc2)cc1 + [H]	113.1

**Proton affinity**

substituent	molecule	product	proton affinity (kcal/mol)
ethynyl	C#CN1CCC(SC)CC1=O	C#CN1CCC(SC)CC1=[OH+]	215.8
vinyl	C=CN1CCC(SC)CC1=O	C=CN1CCC(SC)CC1=[OH+]	215.8
methyl	CSC1CCN(C)C(=O)C1	CSC1CCN(C)C(=[OH+])C1	222.0
hydroxy	CSC1CCN(O)C(=O)C1	CSC1CCN(O)C(=[OH+])C1	214.8
cyclopropyl	CSC1CCN(C2CC2)C(=O)C1	CSC1CCN(C2CC2)C(=[OH+])C1	223.0
methoxy	CON1CCC(SC)CC1=O	CON1CCC(SC)CC1=[OH+]	222.1
fluoro	CSC1CCN(F)C(=O)C1	CSC1CCN(F)C(=[OH+])C1	211.4
isopropyl	CSC1CCN(C(C)C)C(=O)C1	CSC1CCN(C(C)C)C(=[OH+])C1	225.1
acetamido	CSC1CCN(NC(C)=O)C(=O)C1	CSC1CCN(NC(C)=O)C(=[OH+])C1	219.4
formyl	CSC1CCN(C=O)C(=O)C1	CSC1CCN(C=O)C(=[OH+])C1	207.8
amino	CSC1CCN(N)C(=O)C1	CSC1CCN(N)C(=[OH+])C1	223.2
bromo	CSC1CCN(Br)C(=O)C1	CSC1CCN(Br)C(=[OH+])C1	215.4